Proton affinities of CC(=O)CSCCN, computed (gas phase, 298.15 K, ±0.5 kcal/mol)

ion formed: atom; proton affinity (kcal/mol)
CC(=O)CSCC[NH3+]: N; 231.8
CC(=O)C[SH+]CCN: S; 203.3